## Tautomers (calculated, isolated molecules, 298.15 K, from a machine-learned potential, ±1.5 kJ/mol)

| tautomer A | tautomer B | ΔH (A to B) (kJ/mol) | ΔG (A to B) (kJ/mol) | B at equilibrium (%) |
| --- | --- | --- | --- | --- |
| CCCOC(=O)CBr | CCCOC(O)=CBr | 101.4 | 101.4 | <1 |
| CCCOC(=O)CC | CC=C(O)OCCC | 107.0 | 106.4 | <1 |